Conformers of C#C[C@@]1([C@@H](O)n2ncnn2)CCC[C@@H](S(N)(=O)=O)CC1, calculated (isolated molecules, atoms numbered as in the SMILES, hydrogens last, machine-learned potential, ±0.1 kcal/mol):

conformer	shape	energy above the lowest (kcal/mol)
1	C2-C3-C4-O5 -48°; C3-C4-O5-H23 53°; C3-C4-N6-N7 -74°; C13-C14-S15-N16 -63°; C14-S15-N16-H32 -114°	0.00
2	C2-C3-C4-O5 -48°; C3-C4-O5-H23 54°; C3-C4-N6-N7 -74°; C13-C14-S15-N16 -176°; C14-S15-N16-H32 -116°	0.02
3	C2-C3-C4-O5 -49°; C3-C4-O5-H23 55°; C3-C4-N6-N7 100°; C13-C14-S15-N16 -63°; C14-S15-N16-H32 -114°	0.67
4	C2-C3-C4-O5 68°; C3-C4-O5-H23 64°; C3-C4-N6-N7 -77°; C13-C14-S15-N16 -176°; C14-S15-N16-H32 -116°	1.93
5	C2-C3-C4-O5 -174°; C3-C4-O5-H23 75°; C3-C4-N6-N7 101°; C13-C14-S15-N16 63°; C14-S15-N16-H32 114°	2.46